# Enthalpies of homolysis, computed (isolated molecules, 298.15 K, ±0.02 eV)

## O=C(Nc1ncc(OC2CCNC2)[nH]1)C1CCOCC1B(O)O

| bond | radicals formed | enthalpy of homolysis (eV) |
| --- | --- | --- |
| B-O | O=C(Nc1ncc(OC2CCNC2)[nH]1)C1CCOCC1[B]O + [OH] (hydroxyl radical) | 6.533 |
| C-N | [NH]C(=O)C1CCOCC1B(O)O + [c]1ncc(OC2CCNC2)[nH]1 | 5.280 |
| C-H | O=C(Nc1n[c]c(OC2CCNC2)[nH]1)C1CCOCC1B(O)O + [H] (hydrogen atom) | 5.170 |
| O-H | [O]B(O)C1COCCC1C(=O)Nc1ncc(OC2CCNC2)[nH]1 + [H] (hydrogen atom) | 5.055 |
| C-B | O=C(Nc1ncc(OC2CCNC2)[nH]1)C1[CH]COCC1 + O[B]O | 4.578 |
| C-O | O=C(Nc1nc[c][nH]1)C1CCOCC1B(O)O + [O]C1CCNC1 | 4.574 |
| C-H | O=C(Nc1ncc(OC2CCNC2)[nH]1)C1[CH]COCC1B(O)O + [H] (hydrogen atom) | 4.394 |
| C-H | O=C(Nc1ncc(OC2[CH]CNC2)[nH]1)C1CCOCC1B(O)O + [H] (hydrogen atom) | 4.318 |
| C-H | O=C(Nc1ncc(OC2CCNC2)[nH]1)C1CCO[CH]C1B(O)O + [H] (hydrogen atom) | 4.284 |
| C-H | O=C(Nc1ncc(O[C]2CCNC2)[nH]1)C1CCOCC1B(O)O + [H] (hydrogen atom) | 4.249 |
| C-H | O=C(Nc1ncc(OC2CCNC2)[nH]1)C1C[CH]OCC1B(O)O + [H] (hydrogen atom) | 4.168 |
| C-H | O=C(Nc1ncc(OC2CCNC2)[nH]1)C1CCOC[C]1B(O)O + [H] (hydrogen atom) | 4.118 |
| N-H | O=C(Nc1ncc(OC2CC[N]C2)[nH]1)C1CCOCC1B(O)O + [H] (hydrogen atom) | 3.998 |
| C-H | O=C(Nc1ncc(OC2C[CH]NC2)[nH]1)C1CCOCC1B(O)O + [H] (hydrogen atom) | 3.978 |
| C-H | O=C(Nc1ncc(OC2CCNC2)[nH]1)[C]1CCOCC1B(O)O + [H] (hydrogen atom) | 3.935 |
| C-H | O=C(Nc1ncc(OC2[CH]NCC2)[nH]1)C1CCOCC1B(O)O + [H] (hydrogen atom) | 3.890 |
| C-C | O=[C]Nc1ncc(OC2CCNC2)[nH]1 + OB(O)C1[CH]CCOC1 | 3.834 |
| N-H | O=C([N]c1ncc(OC2CCNC2)[nH]1)C1CCOCC1B(O)O + [H] (hydrogen atom) | 3.787 |
| N-H | O=C(NC1=NC=C(OC2CCNC2)[N]1)C1CCOCC1B(O)O + [H] (hydrogen atom) | 3.743 |
| C-N | O=[C]C1CCOCC1B(O)O + [NH]c1ncc(OC2CCNC2)[nH]1 | 3.453 |
| C-O | [O]c1cnc(NC(=O)C2CCOCC2B(O)O)[nH]1 + [CH]1CCNC1 | 2.121 |

## CC(=O)C(C)CN(C)C

| bond | radicals formed | enthalpy of homolysis (eV) |
| --- | --- | --- |
| C-H | [CH2]C(CN(C)C)C(C)=O + [H] (hydrogen atom) | 4.388 |
| C-H | [CH2]C(=O)C(C)CN(C)C + [H] (hydrogen atom) | 4.190 |
| C-H | [CH2]N(C)CC(C)C(C)=O + [H] (hydrogen atom) | 4.059 |
| C-H | CC(=O)C(C)[CH]N(C)C + [H] (hydrogen atom) | 3.961 |
| C-H | C[C](CN(C)C)C(C)=O + [H] (hydrogen atom) | 3.872 |
| C-C | [CH3] (methyl radical) + CC([C]=O)CN(C)C | 3.683 |
| C-C | C[C]=O (acetyl radical) + C[CH]CN(C)C | 3.557 |
| C-C | CC(=O)[CH]CN(C)C + [CH3] (methyl radical) | 3.542 |
| C-N | [CH2]C(C)C(C)=O + C[N]C | 3.499 |
| C-N | C[N]CC(C)C(C)=O + [CH3] (methyl radical) | 3.374 |
| C-C | C[CH]C(C)=O + [CH2]N(C)C | 3.122 |

## C=CC(=O)CC(=O)[SiH3]

| bond | radicals formed | enthalpy of homolysis (eV) |
| --- | --- | --- |
| C-H | [CH]=CC(=O)CC(=O)[SiH3] + [H] (hydrogen atom) | 4.807 |
| C-H | C=[C]C(=O)CC(=O)[SiH3] + [H] (hydrogen atom) | 4.700 |
| C-C | [CH]=C (vinyl radical) + O=[C]CC(=O)[SiH3] | 4.180 |
| Si-H | C=CC(=O)CC(=O)[SiH2] + [H] (hydrogen atom) | 3.877 |
| C-H | C=CC(=O)[CH]C(=O)[SiH3] + [H] (hydrogen atom) | 3.867 |
| C-C | C=C[C]=O + [CH2]C(=O)[SiH3] | 3.312 |
| C-Si | C=CC(=O)C[C]=O + [SiH3] | 3.136 |
| C-C | [CH2]C(=O)C=C + O=[C][SiH3] | 3.012 |

## COC(=O)CC(=O)C=CCC(F)(F)F

| bond | radicals formed | enthalpy of homolysis (eV) |
| --- | --- | --- |
| C-F | COC(=O)CC(=O)C=CC[C](F)F + [F] (fluorine atom) | 5.530 |
| C-H | COC(=O)CC(=O)C=[C]CC(F)(F)F + [H] (hydrogen atom) | 4.764 |
| C-H | COC(=O)CC(=O)[C]=CCC(F)(F)F + [H] (hydrogen atom) | 4.740 |
| C-C | [CH]=CC(=O)CC(=O)OC + [CH2]C(F)(F)F | 4.485 |
| C-O | C[O] (methoxy radical) + O=[C]CC(=O)C=CCC(F)(F)F | 4.365 |
| C-H | [CH2]OC(=O)CC(=O)C=CCC(F)(F)F + [H] (hydrogen atom) | 4.337 |
| C-C | COC(=O)C[C]=O + [CH]=CCC(F)(F)F | 4.214 |
| C-H | COC(=O)[CH]C(=O)C=CCC(F)(F)F + [H] (hydrogen atom) | 4.019 |
| C-O | [CH3] (methyl radical) + [O]C(=O)CC(=O)C=CCC(F)(F)F | 3.867 |
| C-H | COC(=O)CC(=O)C=C[CH]C(F)(F)F + [H] (hydrogen atom) | 3.775 |
| C-C | CO[C]=O + [CH2]C(=O)C=CCC(F)(F)F | 3.731 |
| C-C | [CH2]C=CC(=O)CC(=O)OC + F[C](F)F | 3.595 |
| C-C | [CH2]C(=O)OC + O=[C]C=CCC(F)(F)F | 3.413 |

## C[Si](C)(C)COC(=O)OCS

| bond | radicals formed | enthalpy of homolysis (eV) |
| --- | --- | --- |
| C-H | [CH2][Si](C)(C)COC(=O)OCS + [H] (hydrogen atom) | 4.404 |
| C-O | C[Si](C)(C)CO[C]=O + [O]CS | 4.396 |
| C-H | C[Si](C)(C)COC(=O)O[CH]S + [H] (hydrogen atom) | 4.229 |
| C-H | C[Si](C)(C)[CH]OC(=O)OCS + [H] (hydrogen atom) | 4.091 |
| C-O | C[Si](C)(C)C[O] + O=[C]OCS | 4.085 |
| C-Si | [CH3] (methyl radical) + C[Si](C)COC(=O)OCS | 4.059 |
| C-Si | C[Si](C)C + [CH2]OC(=O)OCS | 3.819 |
| S-H | C[Si](C)(C)COC(=O)OC[S] + [H] (hydrogen atom) | 3.810 |
| C-O | [CH2][Si](C)(C)C + [O]C(=O)OCS | 3.708 |
| C-O | C[Si](C)(C)COC([O])=O + [CH2]S | 3.598 |
| C-S | [CH2]OC(=O)OC[Si](C)(C)C + [SH] (sulfanyl radical) | 3.255 |

## O=CCCC(=O)CF

| bond | radicals formed | enthalpy of homolysis (eV) |
| --- | --- | --- |
| C-F | [CH2]C(=O)CCC=O + [F] (fluorine atom) | 4.537 |
| C-H | O=CC[CH]C(=O)CF + [H] (hydrogen atom) | 4.041 |
| C-H | O=C[CH]CC(=O)CF + [H] (hydrogen atom) | 4.017 |
| C-H | O=CCCC(=O)[CH]F + [H] (hydrogen atom) | 3.958 |
| C-H | O=[C]CCC(=O)CF + [H] (hydrogen atom) | 3.917 |
| C-C | [CH2]CC=O + O=[C]CF | 3.761 |
| C-C | [CH]=O (formyl radical) + [CH2]CC(=O)CF | 3.677 |
| C-C | O=[C]CCC=O + [CH2]F | 3.670 |
| C-C | [CH2]C=O + [CH2]C(=O)CF | 3.379 |

## C#CCC=Cc1cccc(C#C)c1

| bond | radicals formed | enthalpy of homolysis (eV) |
| --- | --- | --- |
| C-C | C#CCC=Cc1c[c]ccc1 + [C]#C | 6.055 |
| C-H | [C]#CCC=Cc1cccc(C#C)c1 + [H] (hydrogen atom) | 5.784 |
| C-H | [C]#Cc1cccc(C=CCC#C)c1 + [H] (hydrogen atom) | 5.666 |
| C-C | [CH]=CCC#C + C#Cc1c[c]ccc1 | 5.102 |
| C-H | C#CCC=Cc1cc[c]c(C#C)c1 + [H] (hydrogen atom) | 4.956 |
| C-H | C#CCC=Cc1[c]c(C#C)ccc1 + [H] (hydrogen atom) | 4.906 |
| C-H | C#CCC=Cc1c[c]cc(C#C)c1 + [H] (hydrogen atom) | 4.893 |
| C-H | C#CCC=Cc1[c]ccc(C#C)c1 + [H] (hydrogen atom) | 4.865 |
| C-H | C#CC[C]=Cc1cccc(C#C)c1 + [H] (hydrogen atom) | 4.742 |
| C-C | [C]#C + C#Cc1cccc(C=C[CH2])c1 | 4.585 |
| C-H | C#CCC=[C]c1cccc(C#C)c1 + [H] (hydrogen atom) | 4.555 |
| C-C | C#C[CH2] + [CH]=Cc1cccc(C#C)c1 | 3.892 |
| C-H | C#C[CH]C=Cc1cccc(C#C)c1 + [H] (hydrogen atom) | 3.266 |

## CC(=O)NCNC(=O)OC[N+](=O)[O-]

| bond | radicals formed | enthalpy of homolysis (eV) |
| --- | --- | --- |
| N-H | CC(=O)NC[N]C(=O)OC[N+](=O)[O-] + [H] (hydrogen atom) | 4.871 |
| N-H | CC(=O)[N]CNC(=O)OC[N+](=O)[O-] + [H] (hydrogen atom) | 4.779 |
| C-N | CC(=O)NC[NH] + O=[C]OC[N+](=O)[O-] | 4.748 |
| C-O | CC(=O)NCN[C]=O + [O]C[N+](=O)[O-] | 4.376 |
| C-N | C[C]=O (acetyl radical) + [NH]CNC(=O)OC[N+](=O)[O-] | 4.333 |
| C-H | CC(=O)NCNC(=O)O[CH][N+](=O)[O-] + [H] (hydrogen atom) | 4.287 |
| C-H | [CH2]C(=O)NCNC(=O)OC[N+](=O)[O-] + [H] (hydrogen atom) | 4.281 |
| C-N | [CH2]NC(C)=O + [NH]C(=O)OC[N+](=O)[O-] | 4.203 |
| C-N | CC([NH])=O + [CH2]NC(=O)OC[N+](=O)[O-] | 4.125 |
| C-H | CC(=O)N[CH]NC(=O)OC[N+](=O)[O-] + [H] (hydrogen atom) | 4.099 |
| C-C | [CH3] (methyl radical) + O=[C]NCNC(=O)OC[N+](=O)[O-] | 3.943 |
| C-O | CC(=O)NCNC([O])=O + [CH2][N+](=O)[O-] | 3.899 |
| C-N | [CH2]OC(=O)NCNC(C)=O + O=[N+][O-] | 2.618 |